Proton affinities (calculated, gas phase, 298.15 K, from a machine-learned potential, ±0.02 eV)

COC(C)=N:

ion formed: atom | proton affinity (eV)
COC(C)=[NH2+]: N | 9.675
C[OH+]C(C)=N: O | 7.892

COCC(=N)CC(C)(C)C:

COCC(=[NH2+])CC(C)(C)C: N | 10.098